**Calculated heats of reaction (gas phase, 298.15 K, ±0.6 kcal/mol)**

reaction	heat of reaction (kcal/mol)
CSCC=NCN(C)C + methane (C) = CC=NCN(C)C + dimethyl sulfide (CSC)	3.8
CSCC=NCN(C)C + chlorine (ClCl) = CSCC=NCN(C)CCl + hydrogen chloride (Cl)	-33.3
CSCC=NCN(C)C + methane (C) = C=NCN(C)C + CCSC	9.4
CSCC=NCN(C)C + chlorine (ClCl) = CSC(Cl)C=NCN(C)C + hydrogen chloride (Cl)	-26.6
CSCC=NCN(C)C + hydrogen peroxide (OO) = CN(C)CN=CCS(C)=O + water (O)	-51.0
CSCC=NCN(C)C + hydrogen ([H][H]) = CSCCNCN(C)C	-19.2